Computed tautomeric equilibria (isolated molecules, 298.15 K, ±0.018 eV):

tautomer A       tautomer B       ΔH (A to B) (eV)  ΔG (A to B) (eV)
C=CC=C(N)C(O)NC  C=CCC(N)C(=O)NC  -0.940            -0.967
C=CCC(N)C(O)=NC  C=CCC(N)C(=O)NC  -0.663            -0.664
C=CCC(N)=C(O)NC  C=CCC(N)C(=O)NC  -1.093            -1.126
C=CCC(=N)C(O)NC  C=CCC(N)C(=O)NC  -0.929            -0.945
C=CCNC(O)C(=N)F  C=CCNC(=O)C(N)F  -0.889            -0.886
C=CCNC(O)=C(N)F  C=CCNC(=O)C(N)F  -1.299            -1.295
C=CCN=C(O)C(N)F  C=CCNC(=O)C(N)F  -0.650            -0.677
C=CCN=C(O)C(N)N  C=CCNC(=O)C(N)N  -0.572            -0.584
C=CCNC(O)=C(N)N  C=CCNC(=O)C(N)N  -1.107            -1.106
C=CCNC(O)C(=N)N  C=CCNC(=O)C(N)N  -0.496            -0.517
C=CCNC(O)=C(N)O  C=CCNC(=O)C(N)O  -1.244            -1.228
C=CCNC(O)C(N)=O  C=CCNC(=O)C(N)O  -0.068            -0.092
C=CCN=C(O)C(N)O  C=CCNC(=O)C(N)O  -0.586            -0.595
C=CCNC(O)C(=N)O  C=CCNC(=O)C(N)O  -0.601            -0.625
C=CCNC(O)C=N     C=CCNC(=O)CN     -0.997            -1.013
C=CCN=C(O)CN     C=CCNC(=O)CN     -0.595            -0.610
C=CCNC(O)=CN     C=CCNC(=O)CN     -1.119            -1.125
CC#CCNC(O)=CN    CC#CCNC(=O)CN    -1.093            -1.105
CC#CCNC(O)C=N    CC#CCNC(=O)CN    -0.998            -1.027
CC#CCN=C(O)CN    CC#CCNC(=O)CN    -0.602            -0.625